## Bond dissociation enthalpy by substituent (calculated, isolated molecules, 298.15 K, machine-learned potential, ±0.5 kcal/mol)

| substituent | molecule | product | bond dissociation enthalpy (kcal/mol) |
| --- | --- | --- | --- |
| isopropyl | CC(C)c1cc(C(F)(F)F)ccn1 | CC(C)c1cc(C(F)(F)F)[c]cn1 + [H] | 115.1 |
| tert-butyl | CC(C)(C)c1cc(C(F)(F)F)ccn1 | CC(C)(C)c1cc(C(F)(F)F)[c]cn1 + [H] | 115.1 |
| ethynyl | C#Cc1cc(C(F)(F)F)ccn1 | C#Cc1cc(C(F)(F)F)[c]cn1 + [H] | 115.2 |
| methylthio | CSc1cc(C(F)(F)F)ccn1 | CSc1cc(C(F)(F)F)[c]cn1 + [H] | 115.5 |
| bromo | FC(F)(F)c1ccnc(Br)c1 | FC(F)(F)c1[c]cnc(Br)c1 + [H] | 115.6 |
| mercapto | FC(F)(F)c1ccnc(S)c1 | FC(F)(F)c1[c]cnc(S)c1 + [H] | 115.6 |
| acetamido | CC(=O)Nc1cc(C(F)(F)F)ccn1 | CC(=O)Nc1cc(C(F)(F)F)[c]cn1 + [H] | 116.0 |
| fluoro | Fc1cc(C(F)(F)F)ccn1 | Fc1cc(C(F)(F)F)[c]cn1 + [H] | 116.2 |

| substituent | molecule | product | bond dissociation enthalpy (kcal/mol) |
| --- | --- | --- | --- |
| 2-oxopropyl | CC(=O)CCC(N)(C#N)C=O | CC(=O)CC[C](N)C=O + [C]#N | 88.6 |
| fluoromethyl | N#CC(N)(C=O)CCF | [C]#N + N[C](C=O)CCF | 88.9 |
| H | CC(N)(C#N)C=O | C[C](N)C=O + [C]#N | 89.2 |
| 4-aminophenyl | N#CC(N)(C=O)Cc1ccc(N)cc1 | [C]#N + N[C](C=O)Cc1ccc(N)cc1 | 89.8 |
| cyanomethyl | N#CCCC(N)(C#N)C=O | N#CCC[C](N)C=O + [C]#N | 89.8 |
| 4-cyanophenyl | N#Cc1ccc(CC(N)(C#N)C=O)cc1 | N#Cc1ccc(C[C](N)C=O)cc1 + [C]#N | 90.0 |
| dihydroxyboryl | N#CC(N)(C=O)CB(O)O | [C]#N + N[C](C=O)CB(O)O | 90.5 |

| substituent | molecule | product | bond dissociation enthalpy (kcal/mol) |
| --- | --- | --- | --- |
| carbamoyl | NC(=O)C(CCCl)Cc1ccccc1 | NC(=O)[C](CCCl)Cc1ccccc1 + [H] | 93.6 |
| acetamido | CC(=O)NC(CCCl)Cc1ccccc1 | CC(=O)N[C](CCCl)Cc1ccccc1 + [H] | 94.9 |
| methoxy | COC(CCCl)Cc1ccccc1 | CO[C](CCCl)Cc1ccccc1 + [H] | 95.5 |
| cyclopropyl | ClCCC(Cc1ccccc1)C1CC1 | ClCC[C](Cc1ccccc1)C1CC1 + [H] | 96.2 |
| hydroxymethyl | OCC(CCCl)Cc1ccccc1 | OC[C](CCCl)Cc1ccccc1 + [H] | 97.3 |
| acetoxy | CC(=O)OC(CCCl)Cc1ccccc1 | CC(=O)O[C](CCCl)Cc1ccccc1 + [H] | 99.7 |